**Proton affinities (computed, isolated molecules, 298.15 K, machine-learned potential, ±2 kJ/mol)**

CC(C)c1ncc(CN)cn1

ion formed	atom	proton affinity (kJ/mol)
CC(C)c1ncc(CN)c[nH+]1	N	949.2
CC(C)c1ncc(C[NH3+])cn1	N	893.6

CC(C)c1ncc(CO)cn1

ion formed	atom	proton affinity (kJ/mol)
CC(C)c1ncc(CO)c[nH+]1	N	941.4
CC(C)c1ncc(C[OH2+])cn1	O	770.3

CC(C)c1ncc(Cl)cn1

ion formed	atom	proton affinity (kJ/mol)
CC(C)c1ncc(Cl)c[nH+]1	N	899.5